Molecules relaxed and distorted, calculated positions (Å). Atoms in the order of the SMILES, hydrogens last

## C[Si](C)(C)CC(=N)S(C)(=O)=O

Relaxed:
atom x y z
C1 -2.003 -0.273 0.740
Si2 -0.944 1.143 0.157
C3 -1.186 1.485 -1.655
C4 -1.311 2.682 1.149
C5 0.893 0.737 0.516
C6 1.234 -0.709 0.555
N7 1.357 -1.498 1.541
S8 1.459 -1.460 -1.064
C9 2.065 -3.077 -0.725
O10 2.476 -0.711 -1.743
O11 0.153 -1.572 -1.655
H12 -1.807 -1.168 0.147
H13 -3.061 -0.024 0.636
H14 -1.821 -0.510 1.789
H15 -0.569 2.324 -1.980
H16 -0.924 0.614 -2.254
H17 -2.227 1.740 -1.855
H18 -2.334 3.020 0.974
H19 -0.642 3.498 0.873
H20 -1.198 2.502 2.219
H21 1.134 1.163 1.492
H22 1.510 1.239 -0.233
H23 1.209 -0.998 2.418
H24 1.339 -3.613 -0.122
H25 2.179 -3.533 -1.706
H26 3.019 -3.000 -0.215

6.311 eV higher:
atom x y z
C1 -2.032 -0.188 0.630
Si2 -1.032 1.152 0.146
C3 -1.312 1.408 -1.714
C4 -1.238 2.650 1.073
C5 0.852 0.779 0.452
C6 1.280 -0.850 0.507
N7 1.374 -1.517 1.444
S8 1.582 -1.502 -1.119
C9 2.104 -3.142 -0.736
O10 2.580 -0.672 -1.803
O11 0.178 -1.710 -1.756
H12 -1.915 -1.166 0.086
H13 -2.882 -0.132 0.537
H14 -1.959 -0.495 1.841
H15 -0.522 2.427 -1.967
H16 -0.890 0.561 -2.241
H17 -2.149 1.780 -1.894
H18 -2.396 3.083 0.914
H19 -0.580 3.499 0.891
H20 -1.170 2.523 2.139
H21 1.142 1.152 1.475
H22 1.668 1.241 -0.163
H23 1.175 -0.836 2.411
H24 1.359 -3.677 0.022
H25 2.374 -3.432 -1.756
H26 2.906 -3.031 -0.147

## C[S@](=O)CO/C=C\c1ccc([N+](=O)[O-])cc1

Relaxed:
atom x y z
C1 -1.862 -1.340 2.662
S2 -3.259 -1.950 1.718
O3 -2.781 -3.120 0.943
C4 -3.332 -0.549 0.548
O5 -2.096 -0.203 -0.014
C6 -1.614 -1.062 -0.961
C7 -0.379 -0.960 -1.468
C8 0.685 -0.018 -1.136
C9 1.933 -0.202 -1.749
C10 2.999 0.641 -1.487
C11 2.811 1.688 -0.598
N12 3.929 2.589 -0.312
O13 3.735 3.502 0.478
O14 4.992 2.375 -0.879
C15 1.593 1.908 0.025
C16 0.533 1.056 -0.245
H17 -1.642 -2.103 3.404
H18 -1.016 -1.203 1.993
H19 -2.134 -0.408 3.153
H20 -3.704 0.319 1.089
H21 -4.052 -0.856 -0.214
H22 -2.293 -1.844 -1.270
H23 -0.141 -1.703 -2.217
H24 2.064 -1.022 -2.441
H25 3.962 0.503 -1.955
H26 1.487 2.739 0.706
H27 -0.418 1.229 0.229

7.334 eV higher:
atom x y z
C1 -1.903 -1.534 2.619
S2 -3.169 -1.794 1.725
O3 -2.909 -3.182 0.927
C4 -3.306 -0.566 0.477
O5 -2.102 -0.129 0.027
C6 -1.513 -1.100 -1.127
C7 -0.288 -0.993 -1.385
C8 0.704 0.033 -1.138
C9 2.076 -0.180 -1.697
C10 2.971 0.558 -1.466
C11 2.789 1.686 -0.597
N12 4.044 2.559 -0.233
O13 3.644 3.491 0.514
O14 4.904 2.351 -0.759
C15 1.478 1.945 0.142
C16 0.497 1.102 -0.285
H17 -1.526 -2.200 3.440
H18 -1.048 -1.203 2.054
H19 -2.174 -0.480 3.172
H20 -3.750 0.275 0.971
H21 -4.141 -0.866 -0.164
H22 -2.269 -1.851 -1.283
H23 -0.013 -1.717 -2.239
H24 2.065 -1.074 -2.370
H25 3.959 0.540 -1.973
H26 1.510 2.746 0.795
H27 -0.408 1.157 0.326